Conformers, calculated (gas phase, atoms numbered as in the SMILES, hydrogens last, from a machine-learned potential, ±0.4 kJ/mol):

**COC(=O)CC(=O)/C=C(/O)OC(C)=O**

conformer: shape | energy above the lowest (kJ/mol)
1: C1-O2-C3-O4 0°; O2-C3-C5-C6 39°; C3-C5-C6-O7 -114°; C5-C6-C8-C9 10°; C8-C9-O10-H21 153°; hydrogen bond O10-H···O14 1.78 Å | 0.00
2: C1-O2-C3-O4 1°; O2-C3-C5-C6 51°; C3-C5-C6-O7 -115°; C5-C6-C8-C9 16°; C8-C9-O10-H21 153°; hydrogen bond O10-H···O14 1.79 Å | 0.09
3: C1-O2-C3-O4 2°; O2-C3-C5-C6 31°; C3-C5-C6-O7 -114°; C5-C6-C8-C9 3°; C8-C9-O10-H21 9° | 6.39
4: C1-O2-C3-O4 -1°; O2-C3-C5-C6 -87°; C3-C5-C6-O7 128°; C5-C6-C8-C9 -179°; C8-C9-O10-H21 173°; hydrogen bond O10-H···O14 1.70 Å | 8.44

**COC(=O)CC(=O)/C=C(\O)OC(C)=O**

1: C1-O2-C3-O4 4°; O2-C3-C5-C6 82°; C3-C5-C6-O7 1°; C5-C6-C8-C9 -179°; C8-C9-O10-H21 0°; hydrogen bond O10-H···O7 1.58 Å | 0.00
2: C1-O2-C3-O4 3°; O2-C3-C5-C6 94°; C3-C5-C6-O7 145°; C5-C6-C8-C9 179°; C8-C9-O10-H21 0°; hydrogen bond O10-H···O7 1.57 Å | 0.53
3: C1-O2-C3-O4 0°; O2-C3-C5-C6 87°; C3-C5-C6-O7 -129°; C5-C6-C8-C9 180°; C8-C9-O10-H21 -1°; hydrogen bond O10-H···O7 1.57 Å | 0.67
4: C1-O2-C3-O4 0°; O2-C3-C5-C6 176°; C3-C5-C6-O7 -99°; C5-C6-C8-C9 -179°; C8-C9-O10-H21 1°; hydrogen bond O10-H···O7 1.56 Å | 1.55

**COC(=O)CC(=O)/C=C(/O)c1ccc(F)cc1**

1: C1-O2-C3-O4 -1°; O2-C3-C5-C6 172°; C3-C5-C6-O7 99°; C5-C6-C8-C9 155°; C8-C9-O10-H24 167° | 0.00
2: C1-O2-C3-O4 -1°; O2-C3-C5-C6 165°; C3-C5-C6-O7 104°; C5-C6-C8-C9 154°; C8-C9-O10-H24 167° | 0.07
3: C1-O2-C3-O4 -1°; O2-C3-C5-C6 179°; C3-C5-C6-O7 96°; C5-C6-C8-C9 154°; C8-C9-O10-H24 166° | 0.09
4: C1-O2-C3-O4 0°; O2-C3-C5-C6 -175°; C3-C5-C6-O7 78°; C5-C6-C8-C9 14°; C8-C9-O10-H24 6° | 1.97

**COC(=O)CC(=O)/C=C(\O)c1ccc(F)cc1**

1: C1-O2-C3-O4 -1°; O2-C3-C5-C6 -95°; C3-C5-C6-O7 133°; C5-C6-C8-C9 -179°; C8-C9-O10-H24 0°; hydrogen bond O10-H···O7 1.63 Å | 0.00
2: C1-O2-C3-O4 4°; O2-C3-C5-C6 86°; C3-C5-C6-O7 -5°; C5-C6-C8-C9 -179°; C8-C9-O10-H24 0°; hydrogen bond O10-H···O7 1.64 Å | 3.78
3: C1-O2-C3-O4 -4°; O2-C3-C5-C6 -83°; C3-C5-C6-O7 0°; C5-C6-C8-C9 180°; C8-C9-O10-H24 0°; hydrogen bond O10-H···O7 1.63 Å | 3.89
4: C1-O2-C3-O4 -2°; O2-C3-C5-C6 168°; C3-C5-C6-O7 135°; C5-C6-C8-C9 -176°; C8-C9-O10-H24 -1°; hydrogen bond O10-H···O7 1.63 Å | 5.00
5: C1-O2-C3-O4 0°; O2-C3-C5-C6 -168°; C3-C5-C6-O7 102°; C5-C6-C8-C9 -180°; C8-C9-O10-H24 -1°; hydrogen bond O10-H···O7 1.63 Å | 5.22